# Electron affinities of radicals, calculated (gas phase, 298.15 K, from a machine-learned potential, ±0.5 kcal/mol)

radical                    anion                       electron affinity (kcal/mol)
CS(=O)(=O)[CH]NC(=O)CC=O   CS(=O)(=O)[CH-]NC(=O)CC=O   56.6
[CH2]S(=O)(=O)CNC(=O)CC=O  [CH2-]S(=O)(=O)CNC(=O)CC=O  61.8
CS(=O)(=O)CNC(=O)[CH]C=O   CS(=O)(=O)CNC(=O)[CH-]C=O   79.7
CS(=O)(=O)C[N]C(=O)CC=O    CS(=O)(=O)C[N-]C(=O)CC=O    90.8